Computed geometry and vibrations (gas phase, Å, at the energy minimum):

**C[S@@](=O)[C@@H](O)/C=C/[N+](=O)[O-], C4H7NO4S**

17
C[S@@](=O)[C@@H](O)/C=C/[N+](=O)[O-]
C -0.5088 -0.7085 0.6552
H -0.3126 2.0520 -2.3634
C -0.2232 1.4071 -1.4931
H -0.1250 -2.2056 -0.8057
H -0.9982 1.6449 -0.7675
O 0.1671 0.7545 3.7371
S -0.4610 -0.2630 -2.0972
O -1.7563 0.2177 2.8809
H 1.8140 -0.9943 -1.4785
H -1.5823 -0.8205 0.7369
H 1.2330 -0.0200 1.7089
C 0.1679 -0.1633 1.6586
O 1.5276 -0.9918 -0.5461
O 0.6697 -0.5286 -3.0329
H 0.7697 1.4891 -1.0560
N -0.5368 0.3002 2.8451
C 0.1553 -1.1698 -0.5824

Vibrational wavenumbers, cm⁻¹: 44, 63, 86, 162, 167, 218, 245, 269, 273, 319, 339, 496, 547, 604, 622, 639, 697, 755, 784, 880, 941, 962, 965, 988, 1015, 1079, 1182, 1229, 1246, 1298, 1330, 1344, 1391, 1445, 1454, 1467, 1591, 1709, 3010, 3049, 3158, 3164, 3195, 3272, 3585
Zero-point energy: 76.2 kcal/mol
Entropy at 298.15 K (vibrations below 60 cm^-1 counted as 60): 430.6 J/(mol K)
Rotational constants (GHz): 2.744, 0.541, 0.512

**C[S@@](=O)[C@@H](O)/C=C\[N+](=O)[O-], C4H7NO4S**

17
C[S@@](=O)[C@@H](O)/C=C\[N+](=O)[O-]
C -0.1183 -0.3103 -1.0793
O 0.8076 2.0913 1.8131
H -1.1160 1.4279 -0.2880
H 1.4038 -1.3119 1.0030
C 1.7150 -0.3099 1.2923
H -0.9641 -2.1291 -1.8058
S 0.2687 0.7351 1.5016
H 1.0567 2.4241 -0.0967
O 0.8544 1.8017 -0.8213
C -1.0597 -1.2461 -1.1978
H 0.7998 -0.4859 -1.6258
N -2.3585 -1.1655 -0.5590
O -3.1934 -1.9761 -0.9351
H 2.2025 -0.3371 2.2632
H 2.3721 0.1407 0.5516
C -0.1314 0.9616 -0.3163
O -2.5391 -0.3106 0.3003

Vibrational wavenumbers, cm⁻¹: 42, 62, 82, 150, 195, 224, 247, 294, 327, 378, 386, 430, 519, 599, 610, 646, 689, 755, 796, 836, 925, 951, 962, 990, 1066, 1077, 1140, 1213, 1245, 1314, 1328, 1370, 1397, 1444, 1459, 1473, 1587, 1700, 3047, 3079, 3156, 3162, 3184, 3258, 3564
Zero-point energy: 76.3 kcal/mol
Entropy at 298.15 K (vibrations below 60 cm^-1 counted as 60): 426.7 J/(mol K)
Rotational constants (GHz): 2.240, 0.680, 0.643

**C[S@@](=O)[C@H](O)/C=C/[N+](=O)[O-], C4H7NO4S**

17
C[S@@](=O)[C@H](O)/C=C/[N+](=O)[O-]
H -2.3767 -0.4542 -0.4635
H -0.8634 0.8904 1.3074
O -1.2076 -2.7705 -2.3667
S 1.3335 -0.0743 1.1240
C 2.1866 1.4788 1.3976
N -2.0281 -2.1186 -1.7375
O -0.7746 1.3000 0.4217
H 2.8619 1.6634 0.5636
H 0.4063 -1.1958 -1.5630
C -0.3007 -0.6083 -0.9916
C 0.2041 0.5668 -0.2257
O 0.3639 -0.2163 2.2488
H 1.4476 2.2707 1.4973
C -1.5793 -0.9590 -0.9795
H 0.8027 1.2167 -0.8664
O -3.2280 -2.3538 -1.6852
H 2.7519 1.3642 2.3187

Vibrational wavenumbers, cm⁻¹: 42, 60, 83, 152, 167, 215, 225, 266, 297, 309, 365, 498, 540, 614, 634, 650, 702, 742, 793, 880, 942, 958, 974, 985, 1015, 1082, 1152, 1176, 1247, 1297, 1333, 1348, 1391, 1455, 1457, 1472, 1592, 1712, 3046, 3070, 3153, 3164, 3194, 3272, 3500
Zero-point energy: 76.1 kcal/mol
Entropy at 298.15 K (vibrations below 60 cm^-1 counted as 60): 431.8 J/(mol K)
Rotational constants (GHz): 2.866, 0.511, 0.497

**C[S@@](=O)[C@H](O)/C=C\[N+](=O)[O-], C4H7NO4S**

17
C[S@@](=O)[C@H](O)/C=C\[N+](=O)[O-]
H -2.2112 -2.4814 -0.3751
H 1.8501 1.9280 0.6656
O -3.5374 -0.8257 0.7508
O 1.9980 -0.9102 0.0957
H 2.3341 -0.5143 -0.7400
C -1.5889 -1.6562 -0.0749
H 0.4490 -0.1388 1.1856
H 1.0406 3.1278 -0.3824
N -2.3565 -0.5957 0.5445
O -1.7883 0.4582 0.8257
C 0.9163 2.2076 0.1823
H 0.2080 -2.4572 -0.6871
C -0.2648 -1.6043 -0.2168
O 1.6898 0.7396 -1.8628
H 0.1032 2.3050 0.8986
S 0.4826 0.9334 -1.0017
C 0.6753 -0.5157 0.1919

Vibrational wavenumbers, cm⁻¹: 40, 64, 106, 138, 206, 229, 238, 326, 336, 361, 384, 450, 526, 592, 629, 648, 704, 748, 792, 833, 928, 958, 970, 984, 1065, 1074, 1150, 1157, 1219, 1324, 1330, 1384, 1397, 1461, 1463, 1471, 1578, 1687, 3049, 3116, 3160, 3164, 3188, 3260, 3418
Zero-point energy: 76.2 kcal/mol
Entropy at 298.15 K (vibrations below 60 cm^-1 counted as 60): 423.3 J/(mol K)
Rotational constants (GHz): 2.101, 0.768, 0.654

**COc1ccc(C[C@@H](S)C#N)cc1, C10H11NOS**

24
COc1ccc(C[C@@H](S)C#N)cc1
C -1.7194 2.7262 -0.8526
C 0.4207 0.9354 0.4029
H -0.1830 2.7615 1.3426
H 1.3762 2.8437 0.5228
C -0.6525 -1.2273 0.6698
H 2.4465 0.8563 -0.3079
C 0.5038 -1.8637 0.2274
S 0.5463 2.7456 -2.3417
H -1.3327 -3.7884 -0.1539
C 1.5743 0.2764 -0.0346
N -2.8366 2.4272 -0.8816
H -0.1604 -5.0332 0.3302
H -0.2454 4.1685 -0.6693
C -0.6813 0.1635 0.7549
H -1.5872 0.6455 1.0979
H 2.5127 -1.6156 -0.4560
O 0.6435 -3.2091 0.1096
C -0.3023 3.0841 -0.7699
C -0.4686 -4.0037 0.4765
H -0.7347 -3.8484 1.5232
H 0.4193 1.4143 -2.2756
C 1.6214 -1.1040 -0.1227
C 0.3680 2.4360 0.4584
H -1.5287 -1.7908 0.9496

Vibrational wavenumbers, cm⁻¹: 36, 53, 76, 100, 147, 170, 194, 246, 259, 281, 298, 354, 392, 427, 437, 496, 525, 531, 637, 645, 658, 728, 771, 829, 835, 853, 856, 954, 978, 978, 992, 1029, 1033, 1081, 1131, 1183, 1200, 1211, 1218, 1228, 1244, 1292, 1307, 1338, 1356, 1374, 1457, 1480, 1482, 1507, 1518, 1557, 1628, 1664, 2286, 2696, 3024, 3047, 3078, 3093, 3107, 3161, 3177, 3185, 3207, 3222
Zero-point energy: 118.0 kcal/mol
Entropy at 298.15 K (vibrations below 60 cm^-1 counted as 60): 472.0 J/(mol K)
Rotational constants (GHz): 1.336, 0.384, 0.344

**C[S@@](=O)CNC(=O)C[S@@](C)=O, C5H11NO3S2**

22
C[S@@](=O)CNC(=O)C[S@@](C)=O
H -0.3215 1.0546 -0.7667
H -3.2902 -0.2980 2.5072
H 1.2769 1.4891 1.3496
H 2.4390 0.1431 1.2919
C 1.6466 0.6560 0.7512
H 3.4923 -0.6375 -1.0315
C -1.5575 -0.6762 -0.7159
C -2.4664 -0.5133 1.8321
H 3.2088 0.2537 -2.5512
H -1.6576 0.1962 1.9934
O -3.3119 1.1816 0.0064
O 0.5489 -1.4591 0.9231
O 1.2539 2.0975 -1.4448
N -0.4527 0.1469 -0.3350
S -3.1028 -0.2759 0.1745
H -2.1191 -1.5372 1.9550
H -1.8047 -0.5201 -1.7642
H -1.3236 -1.7234 -0.5300
S 2.3731 1.4441 -0.7129
C 0.5340 -0.3306 0.4594
C 2.7715 -0.0597 -1.6072
H 1.8632 -0.6317 -1.7845

Vibrational wavenumbers, cm⁻¹: 31, 54, 60, 88, 105, 138, 203, 222, 232, 266, 284, 293, 339, 342, 372, 445, 514, 550, 647, 665, 687, 699, 716, 760, 834, 877, 951, 954, 958, 993, 1017, 1079, 1114, 1127, 1176, 1248, 1273, 1299, 1323, 1338, 1340, 1437, 1443, 1446, 1451, 1475, 1476, 1592, 1738, 3048, 3049, 3071, 3072, 3142, 3144, 3154, 3157, 3163, 3163, 3503
Zero-point energy: 106.3 kcal/mol
Entropy at 298.15 K (vibrations below 60 cm^-1 counted as 60): 483.7 J/(mol K)
Rotational constants (GHz): 1.642, 0.440, 0.398